**Geometry and vibrations of CN(C)C1=NOCC1, C5H10N2O (calculated, gas phase, Å, at the energy minimum)**

18
CN(C)C1=NOCC1 C5H10N2O
C 1.6039 -1.1314 -0.1860
N 0.3224 -0.9118 0.4593
C -0.4628 -2.1200 0.6386
C -0.3880 0.1900 0.0416
N -1.6709 0.1915 -0.0459
O -2.0867 1.4977 -0.4186
C -0.9859 2.3845 -0.1864
C 0.2477 1.5086 -0.3069
H 2.1780 -0.2088 -0.2045
H 1.4952 -1.4985 -1.2135
H 2.1618 -1.8694 0.3859
H 0.1592 -2.8673 1.1260
H -1.3249 -1.8982 1.2600
H -0.8251 -2.5168 -0.3155
H -1.0688 2.7967 0.8229
H -1.0482 3.1847 -0.9182
H 1.0414 1.7875 0.3819
H 0.6514 1.4812 -1.3205

Frequencies (harmonic, cm-1): 100, 136, 201, 205, 242, 248, 348, 375, 477, 534, 612, 696, 858, 903, 909, 979, 985, 1033, 1084, 1089, 1129, 1180, 1198, 1212, 1255, 1282, 1316, 1377, 1447, 1449, 1480, 1485, 1492, 1500, 1511, 1519, 1535, 1659, 2988, 3007, 3026, 3053, 3097, 3102, 3122, 3133, 3143, 3155
Zero-point energy: 97.0 kcal/mol
Entropy at 298.15 K (vibrations below 60 cm^-1 counted as 60): 367.4 J/(mol K)
Rotational constants (GHz): 4.322, 1.546, 1.200